One bond to hydrogen stretched or pressed: calculated positions (Å) and forces (eV/Å, ±0.009); atoms in the order of the SMILES, hydrogens last

molecule                             bond    relaxed length (Å)  length (Å)  force on H, away from its neighbour (eV/Å)  energy above the relaxed shape (eV)
C=CCC[C@@H](C=C)C=O                  C6–H18  1.09                1.41        -4.62                                       1.02
NCCOCOCc1cccs1                       C2–H15  1.09                0.96        6.34                                        0.36
CC(=O)N/C=C\Cc1ccc([N+](=O)[O-])cc1  C1–H17  1.09                1.19        -2.72                                       0.16
Fc1ccc(C=C=CCc2ccc(Cl)cc2)cc1        C9–H23  1.10                1.42        -4.29                                       0.95

**C=CCC[C@@H](C=C)C=O**

21
positions, forces
C -0.57 -0.31 2.92 0.02 0.01 -0.02
C 0.51 -0.01 2.20 -0.01 0.00 0.01
C 1.11 -0.91 1.16 -0.03 0.00 0.00
C 1.16 -0.27 -0.23 0.00 -0.01 0.05
C -0.22 0.09 -0.78 0.24 -0.20 -0.25
C -0.13 0.86 -2.07 2.11 -1.67 -2.77
C -0.75 2.01 -2.30 0.21 -0.09 -0.35
C -1.06 -1.14 -1.07 0.02 -0.12 -0.03
O -0.64 -2.27 -1.13 -0.03 0.10 0.02
H -1.08 -1.25 2.80 0.00 -0.01 0.00
H -0.96 0.38 3.66 0.00 0.00 0.00
H 1.00 0.94 2.34 0.00 -0.01 0.00
H 2.13 -1.16 1.45 0.00 0.00 0.00
H 0.55 -1.85 1.11 0.00 0.00 0.01
H 1.75 0.65 -0.18 0.01 0.01 -0.01
H 1.65 -0.94 -0.92 -0.01 0.00 -0.02
H -0.78 0.69 -0.06 -0.01 0.07 -0.03
H 0.66 0.27 -3.08 -2.55 1.94 3.33
H -1.36 2.48 -1.54 0.04 -0.05 0.05
H -0.65 2.53 -3.25 -0.03 0.00 0.01
H -2.13 -0.93 -1.28 0.00 0.00 0.00

**NCCOCOCc1cccs1**

25
positions, forces
N -3.09 2.36 -0.64 0.09 0.08 0.00
C -3.22 0.97 -0.21 5.60 1.80 1.25
C -2.24 0.12 -0.98 0.09 0.08 0.07
O -0.93 0.55 -0.63 0.01 -0.02 -0.01
C 0.07 -0.08 -1.37 0.01 0.00 0.01
O 0.17 -1.45 -1.10 0.00 0.00 -0.01
C 0.50 -1.74 0.25 0.00 -0.01 0.00
C 1.84 -1.20 0.66 0.00 0.01 0.00
C 2.10 -0.21 1.56 0.02 0.00 0.01
C 3.49 0.07 1.69 -0.01 -0.01 -0.02
C 4.25 -0.71 0.87 -0.02 0.01 0.00
S 3.30 -1.79 -0.05 0.00 0.00 0.01
H -2.14 2.68 -0.44 -0.03 0.01 -0.01
H -3.71 2.95 -0.11 0.01 0.00 0.00
H -4.11 0.67 -0.41 -5.88 -1.96 -1.32
H -3.04 0.82 0.86 0.11 0.02 0.03
H -2.37 -0.94 -0.73 -0.01 -0.01 0.00
H -2.39 0.25 -2.06 0.00 0.00 0.00
H -0.13 -0.02 -2.44 0.00 0.00 0.00
H 1.00 0.44 -1.12 0.00 0.00 -0.01
H -0.25 -1.32 0.93 0.00 0.00 0.00
H 0.48 -2.82 0.32 0.00 0.00 0.00
H 1.32 0.30 2.10 0.00 0.00 0.00
H 3.90 0.82 2.35 0.01 0.01 0.01
H 5.32 -0.71 0.76 0.01 0.00 0.00

**CC(=O)N/C=C\Cc1ccc([N+](=O)[O-])cc1**

28
positions, forces
C -1.29 -2.21 -2.18 1.28 -1.41 -1.52
C -1.19 -0.78 -2.64 0.05 -0.06 -0.15
O -1.20 -0.47 -3.82 -0.01 0.01 0.05
N -1.13 0.15 -1.63 0.01 -0.04 0.04
C -1.02 1.51 -1.89 0.00 0.03 0.00
C -0.92 2.46 -0.95 0.00 0.00 -0.04
C -0.94 2.22 0.54 0.01 0.00 0.02
C 0.00 1.14 1.02 0.01 0.01 -0.01
C -0.44 0.16 1.91 0.00 0.00 -0.02
C 0.41 -0.84 2.35 -0.03 -0.03 0.04
C 1.71 -0.86 1.88 0.02 -0.02 0.00
N 2.61 -1.93 2.32 0.02 0.03 -0.02
O 2.16 -2.78 3.07 -0.01 -0.01 0.02
O 3.77 -1.90 1.91 -0.01 0.00 0.00
C 2.18 0.09 0.99 0.03 0.00 -0.02
C 1.32 1.09 0.56 -0.02 0.01 0.00
H -0.66 -2.90 -2.92 -1.42 1.58 1.70
H -0.92 -2.34 -1.16 0.05 -0.05 -0.04
H -2.33 -2.52 -2.22 0.04 -0.06 -0.06
H -1.06 -0.18 -0.69 0.00 0.01 -0.01
H -1.02 1.75 -2.94 0.00 0.00 0.01
H -0.85 3.48 -1.30 0.00 -0.01 0.01
H -0.67 3.15 1.04 0.00 0.00 0.00
H -1.95 1.98 0.87 0.00 0.00 0.00
H -1.46 0.19 2.27 -0.01 0.00 0.01
H 0.08 -1.61 3.04 0.01 0.02 -0.02
H 3.20 0.04 0.64 0.00 0.00 0.00
H 1.66 1.82 -0.15 0.00 0.00 0.01

**Fc1ccc(C=C=CCc2ccc(Cl)cc2)cc1**

30
positions, forces
F 0.80 1.27 -5.15 0.00 -0.01 -0.02
C 0.63 1.40 -3.82 -0.02 0.02 0.01
C -0.42 2.15 -3.35 -0.02 0.01 0.00
C -0.58 2.28 -1.97 0.01 -0.01 -0.01
C 0.30 1.67 -1.08 0.00 0.03 0.01
C 0.10 1.83 0.36 0.04 -0.02 0.01
C 0.85 1.28 1.29 -0.06 -0.04 -0.04
C 1.57 0.67 2.19 0.24 -0.28 0.02
C 1.26 -0.71 2.72 2.75 -1.81 -0.46
C 0.06 -1.32 2.05 0.28 -0.18 -0.06
C 0.20 -1.99 0.83 -0.03 -0.02 -0.09
C -0.91 -2.50 0.16 0.01 0.03 0.03
C -2.17 -2.33 0.72 -0.01 -0.01 -0.03
Cl -3.56 -2.95 -0.10 0.01 0.00 0.01
C -2.33 -1.67 1.93 0.02 0.01 -0.01
C -1.21 -1.17 2.58 0.07 0.04 0.10
C 1.36 0.91 -1.60 0.01 -0.01 0.00
C 1.53 0.77 -2.97 0.02 -0.02 0.00
H -1.10 2.62 -4.04 0.00 -0.01 0.00
H -1.40 2.87 -1.58 0.00 0.01 0.00
H -0.75 2.44 0.67 -0.02 0.00 0.00
H 2.45 1.17 2.60 -0.02 0.00 0.02
H 2.41 -1.53 2.55 -3.49 2.44 0.49
H 1.10 -0.66 3.79 0.23 -0.15 -0.03
H 1.18 -2.12 0.39 0.00 0.00 0.03
H -0.81 -3.02 -0.78 0.00 0.00 0.00
H -3.32 -1.55 2.35 -0.01 0.00 0.01
H -1.33 -0.64 3.52 0.00 -0.02 -0.02
H 2.05 0.43 -0.92 0.00 0.00 0.00
H 2.34 0.19 -3.38 0.00 0.01 0.01